Conformers, calculated (gas phase, atoms numbered as in the SMILES, hydrogens last, ±0.004 eV)

C#CN1CC[C@@H](C(=O)N[C@@H]2CCNC[C@@H]2/C=N\OC(C)=O)[C@H]1Cl:

conformer: shape | ΔE (eV)
1: C5-C6-C7-O8 -134°; C6-C7-N9-C10 -179°; C7-N9-C10-C11 -65°; C14-C15-C16-N17 152°; C16-N17-O18-C19 175°; N9 on C10 equatorial; C16 on C15 axial | 0.000
2: C5-C6-C7-O8 177°; C6-C7-N9-C10 -178°; C7-N9-C10-C11 -72°; C14-C15-C16-N17 150°; C16-N17-O18-C19 -177°; N9 on C10 equatorial; C16 on C15 axial | 0.007
3: C5-C6-C7-O8 -10°; C6-C7-N9-C10 -172°; C7-N9-C10-C11 -81°; C14-C15-C16-N17 144°; C16-N17-O18-C19 -149°; N9 on C10 equatorial; C16 on C15 axial | 0.052
4: C5-C6-C7-O8 -7°; C6-C7-N9-C10 -175°; C7-N9-C10-C11 -158°; C14-C15-C16-N17 -139°; C16-N17-O18-C19 -160°; N9 on C10 equatorial; C16 on C15 axial | 0.075
5: C5-C6-C7-O8 -12°; C6-C7-N9-C10 -175°; C7-N9-C10-C11 -80°; C14-C15-C16-N17 142°; C16-N17-O18-C19 -163°; N9 on C10 equatorial; C16 on C15 axial | 0.081

C#CN1CC[C@@H](C(=O)N[C@@H]2CCNC[C@H]2/C=N/OC(C)=O)[C@@H]1Cl:

1: C5-C6-C7-O8 82°; C6-C7-N9-C10 -176°; C7-N9-C10-C11 -77°; C14-C15-C16-N17 -132°; C16-N17-O18-C19 109°; N9 on C10 equatorial; C16 on C15 equatorial | 0.000
2: C5-C6-C7-O8 -99°; C6-C7-N9-C10 -179°; C7-N9-C10-C11 -165°; C14-C15-C16-N17 108°; C16-N17-O18-C19 168°; N9 on C10 axial; C16 on C15 axial; hydrogen bond N9-H···N3 2.13 Å | 0.039
3: C5-C6-C7-O8 -6°; C6-C7-N9-C10 -175°; C7-N9-C10-C11 -148°; C14-C15-C16-N17 7°; C16-N17-O18-C19 -178°; N9 on C10 equatorial; C16 on C15 equatorial | 0.063
4: C5-C6-C7-O8 -86°; C6-C7-N9-C10 -170°; C7-N9-C10-C11 -142°; C14-C15-C16-N17 -128°; C16-N17-O18-C19 172°; hydrogen bond N9-H···N3 2.16 Å | 0.107
5: C5-C6-C7-O8 98°; C6-C7-N9-C10 -2°; C7-N9-C10-C11 -89°; C14-C15-C16-N17 101°; C16-N17-O18-C19 -176°; N9 on C10 equatorial; C16 on C15 equatorial | 0.140

C#CN1CC[C@@H](C(=O)N[C@@H]2CCNC[C@H]2/C=N/OC(C)=O)[C@H]1Cl:

1: C5-C6-C7-O8 -4°; C6-C7-N9-C10 -168°; C7-N9-C10-C11 -85°; C14-C15-C16-N17 -140°; C16-N17-O18-C19 153°; N9 on C10 equatorial; C16 on C15 equatorial | 0.000
2: C5-C6-C7-O8 172°; C6-C7-N9-C10 -176°; C7-N9-C10-C11 -79°; C14-C15-C16-N17 -140°; C16-N17-O18-C19 141°; N9 on C10 equatorial; C16 on C15 equatorial | 0.136
3: C5-C6-C7-O8 -75°; C6-C7-N9-C10 -171°; C7-N9-C10-C11 -153°; C14-C15-C16-N17 -126°; C16-N17-O18-C19 166°; N9 on C10 equatorial; C16 on C15 equatorial | 0.153
4: C5-C6-C7-O8 -2°; C6-C7-N9-C10 -175°; C7-N9-C10-C11 -163°; C14-C15-C16-N17 -138°; C16-N17-O18-C19 180°; N9 on C10 axial; C16 on C15 axial | 0.283
5: C5-C6-C7-O8 -176°; C6-C7-N9-C10 175°; C7-N9-C10-C11 -73°; C14-C15-C16-N17 -123°; C16-N17-O18-C19 -170°; N9 on C10 axial; C16 on C15 axial | 0.309

C#CN1CC[C@@H](C(C)(C)NC(=O)c2ccccc2)O1:

1: C5-C6-C7-C8 -61°; C6-C7-N10-C11 -176°; C7-N10-C11-O12 4°; N10-C11-C13-C14 154° | 0.000
2: C5-C6-C7-C8 -56°; C6-C7-N10-C11 -176°; C7-N10-C11-O12 14°; N10-C11-C13-C14 34° | 0.009
3: C5-C6-C7-C8 -180°; C6-C7-N10-C11 -177°; C7-N10-C11-O12 8°; N10-C11-C13-C14 167° | 0.022
4: C5-C6-C7-C8 -69°; C6-C7-N10-C11 177°; C7-N10-C11-O12 -7°; N10-C11-C13-C14 -157° | 0.046
5: C5-C6-C7-C8 -64°; C6-C7-N10-C11 62°; C7-N10-C11-O12 8°; N10-C11-C13-C14 -22° | 0.081

C#CN1CC[C@@H](CC)S[C@@H]1O:

1: C5-C6-C7-C8 -175°; S9-C10-O11-H24 -178° | 0.000
2: C5-C6-C7-C8 58°; S9-C10-O11-H24 35° | 0.009
3: C5-C6-C7-C8 -175°; S9-C10-O11-H24 44° | 0.017
4: C5-C6-C7-C8 58°; S9-C10-O11-H24 -177° | 0.033
5: C5-C6-C7-C8 -169°; S9-C10-O11-H24 -65° | 0.040